Calculated conformers (gas phase, atoms numbered as in the SMILES, hydrogens last, machine-learned potential, ±0.4 kJ/mol):

**O=C(Cc1ccc(Cl)cc1)OC[SiH3]**

{"conformer": "1", "shape": "O1-C2-C3-C4 -97°; C2-C3-C4-C5 -98°; O1-C2-O11-C12 5°; C2-O11-C12-Si13 84°", "relative_energy_kj_per_mol": 0.00}
{"conformer": "2", "shape": "O1-C2-C3-C4 -96°; C2-C3-C4-C5 -94°; O1-C2-O11-C12 2°; C2-O11-C12-Si13 176°", "relative_energy_kj_per_mol": 0.07}
{"conformer": "3", "shape": "O1-C2-C3-C4 -94°; C2-C3-C4-C5 -101°; O1-C2-O11-C12 2°; C2-O11-C12-Si13 177°", "relative_energy_kj_per_mol": 0.09}
{"conformer": "4", "shape": "O1-C2-C3-C4 88°; C2-C3-C4-C5 -70°; O1-C2-O11-C12 -2°; C2-O11-C12-Si13 -179°", "relative_energy_kj_per_mol": 0.10}
{"conformer": "5", "shape": "O1-C2-C3-C4 92°; C2-C3-C4-C5 -79°; O1-C2-O11-C12 -1°; C2-O11-C12-Si13 88°", "relative_energy_kj_per_mol": 1.87}

**CSc1cccc(/C=C\[Si](C)(C)C)c1**

{"conformer": "1", "shape": "C1-S2-C3-C4 -179°; C6-C7-C8-C9 -140°; C8-C9-Si10-C11 26°", "relative_energy_kj_per_mol": 0.00}
{"conformer": "2", "shape": "C1-S2-C3-C4 0°; C6-C7-C8-C9 -130°; C8-C9-Si10-C11 150°", "relative_energy_kj_per_mol": 1.26}
{"conformer": "3", "shape": "C1-S2-C3-C4 4°; C6-C7-C8-C9 -130°; C8-C9-Si10-C11 -91°", "relative_energy_kj_per_mol": 1.33}
{"conformer": "4", "shape": "C1-S2-C3-C4 -2°; C6-C7-C8-C9 52°; C8-C9-Si10-C11 -93°", "relative_energy_kj_per_mol": 3.30}

**C#CCCC(=O)O[C@H](C)CC=C**

{"conformer": "1", "shape": "C2-C3-C4-C5 178°; C3-C4-C5-O6 -1°; C4-C5-O7-C8 -176°; C5-O7-C8-C9 -141°; O7-C8-C10-C11 -61°", "relative_energy_kj_per_mol": 0.00}
{"conformer": "2", "shape": "C2-C3-C4-C5 180°; C3-C4-C5-O6 1°; C4-C5-O7-C8 -179°; C5-O7-C8-C9 -156°; O7-C8-C10-C11 -174°", "relative_energy_kj_per_mol": 0.59}
{"conformer": "3", "shape": "C2-C3-C4-C5 178°; C3-C4-C5-O6 -6°; C4-C5-O7-C8 179°; C5-O7-C8-C9 -85°; O7-C8-C10-C11 -66°", "relative_energy_kj_per_mol": 1.26}
{"conformer": "4", "shape": "C2-C3-C4-C5 69°; C3-C4-C5-O6 34°; C4-C5-O7-C8 -178°; C5-O7-C8-C9 -155°; O7-C8-C10-C11 -171°", "relative_energy_kj_per_mol": 2.77}
{"conformer": "5", "shape": "C2-C3-C4-C5 57°; C3-C4-C5-O6 -131°; C4-C5-O7-C8 -176°; C5-O7-C8-C9 -156°; O7-C8-C10-C11 -172°", "relative_energy_kj_per_mol": 3.29}

**CC(=O)CCNC(=O)CN**

{"conformer": "1", "shape": "C1-C2-C4-C5 172°; C2-C4-C5-N6 -64°; C4-C5-N6-C7 -80°; C5-N6-C7-O8 -5°; N6-C7-C9-N10 10°", "relative_energy_kj_per_mol": 0.00}
{"conformer": "2", "shape": "C1-C2-C4-C5 174°; C2-C4-C5-N6 -65°; C4-C5-N6-C7 -81°; C5-N6-C7-O8 -4°; N6-C7-C9-N10 10°", "relative_energy_kj_per_mol": 0.01}
{"conformer": "3", "shape": "C1-C2-C4-C5 -85°; C2-C4-C5-N6 -53°; C4-C5-N6-C7 89°; C5-N6-C7-O8 18°; N6-C7-C9-N10 26°; hydrogen bond N6-H···N10 2.14 Å", "relative_energy_kj_per_mol": 0.73}

**COC(=O)c1cccc(F)c1C(C)(C)C**

{"conformer": "1", "shape": "C1-O2-C3-O4 3°; O2-C3-C5-C6 -87°; C9-C11-C12-C13 -61°", "relative_energy_kj_per_mol": 0.00}
{"conformer": "2", "shape": "C1-O2-C3-O4 4°; O2-C3-C5-C6 -95°; C9-C11-C12-C13 63°", "relative_energy_kj_per_mol": 0.13}
{"conformer": "3", "shape": "C1-O2-C3-O4 0°; O2-C3-C5-C6 -63°; C9-C11-C12-C13 29°", "relative_energy_kj_per_mol": 3.79}
{"conformer": "4", "shape": "C1-O2-C3-O4 -179°; O2-C3-C5-C6 -87°; C9-C11-C12-C13 -180°", "relative_energy_kj_per_mol": 23.21}

**O=C(Cc1ncn[nH]1)c1cnns1**

{"conformer": "1", "shape": "O1-C2-C3-C4 0°; C2-C3-C4-N5 180°; O1-C2-C9-C10 180°; hydrogen bond N8-H···O1 2.12 Å", "relative_energy_kj_per_mol": 0.00}
{"conformer": "2", "shape": "O1-C2-C3-C4 0°; C2-C3-C4-N5 -180°; O1-C2-C9-C10 1°; hydrogen bond N8-H···O1 2.12 Å", "relative_energy_kj_per_mol": 2.28}
{"conformer": "3", "shape": "O1-C2-C3-C4 -104°; C2-C3-C4-N5 -104°; O1-C2-C9-C10 175°", "relative_energy_kj_per_mol": 2.84}